Computed bond dissociation enthalpies (gas phase, 298.15 K, ±2 kJ/mol)

**c1ncc2nscc2n1**

bond,radicals formed,bond dissociation enthalpy (kJ/mol)
C-H,[c]1ncnc2csnc12 + [H],443
C-H,[c]1ncc2nscc2n1 + [H],458
C-H,[c]1snc2cncnc12 + [H],498

**c1ncc2nsnc2n1**

bond,radicals formed,bond dissociation enthalpy (kJ/mol)
C-H,[c]1ncnc2nsnc12 + [H],445
C-H,[c]1ncc2nsnc2n1 + [H],458

**c1ncc2ocnc2n1**

bond,radicals formed,bond dissociation enthalpy (kJ/mol)
C-H,[c]1ncnc2ncoc12 + [H],449
C-H,[c]1ncc2ocnc2n1 + [H],460
C-H,[c]1nc2ncncc2o1 + [H],495